Computed electron affinities of radicals (isolated molecules, 298.15 K, ±2 kJ/mol)

radical: anion; electron affinity (kJ/mol)
- [C]#Cc1cc(C=O)on1: [C-]#Cc1cc(C=O)on1; 374